Computed bonds broken and formed (isolated molecules, 298.15 K, bond dissociation enthalpies in kJ/mol, from a machine-learned potential, ±2 kJ/mol)

CC(=O)c1cc2ccc(C#N)cc2o1 + hydrogen fluoride (F) -> CC(=O)c1cc2ccc(F)cc2o1 + hydrogen cyanide (C#N): ΔH 72 kJ/mol
  broken: C-C in CC(=O)c1cc2ccc(C#N)cc2o1 558, F-H in hydrogen fluoride (F) 570
  formed: C-F in CC(=O)c1cc2ccc(F)cc2o1 528, C-H in hydrogen cyanide (C#N) 528

CSC(CO)=NO + hydrogen ([H][H]) -> methanol (CO) + CSC=NO: ΔH -15 kJ/mol
  broken: C-C in CSC(CO)=NO 383, H-H in hydrogen ([H][H]) 435
  formed: C-H in methanol (CO) 402, C-H in CSC=NO 431